## Calculated proton affinities (gas phase, 298.15 K, ±0.5 kcal/mol)

### CCCOCC(N)=O

| ion formed | atom | proton affinity (kcal/mol) |
| --- | --- | --- |
| CCCOCC(N)=[OH+] | O | 211.8 |

### CCCOCC1CC1

| ion formed | atom | proton affinity (kcal/mol) |
| --- | --- | --- |
| CCC[OH+]CC1CC1 | O | 203.0 |

### CCCOCCC

| ion formed | atom | proton affinity (kcal/mol) |
| --- | --- | --- |
| CCC[OH+]CCC | O | 200.3 |